Calculated proton affinities (gas phase, 298.15 K, from a machine-learned potential, ±0.5 kcal/mol)

**CC(=O)c1c[nH]c(Br)n1**

ion formed: atom | proton affinity (kcal/mol)
CC(=O)c1c[nH]c(Br)[nH+]1: N | 219.1

**CC(=O)c1c[nH]c(C#N)n1**

CC(=O)c1c[nH]c(C#N)[nH+]1: N | 208.5
CC(=O)c1c[nH]c(C#[NH+])n1: N | 184.4

**CC(=O)c1c[nH]c(C(=O)O)n1**

CC(=O)c1c[nH]c(C(=O)O)[nH+]1: N | 216.6
CC(=[OH+])c1c[nH]c(C(=O)O)n1: O | 208.9
CC(=O)c1c[nH]c(C(O)=[OH+])n1: O | 194.8
CC(=O)c1c[nH]c(C(=O)[OH2+])n1: O | 174.2